Computed electron affinities of radicals (gas phase, 298.15 K, ±0.5 kcal/mol)

radical	anion	electron affinity (kcal/mol)
C=C(C)C1COC(=O)[C]1CC	C=C(C)C1COC(=O)[C-]1CC	41.9
C=C(C)[C]1CCOC1=O	C=C(C)[C-]1CCOC1=O	43.1
C=C(C)[C]1C(=O)OCC1CC	C=C(C)[C-]1C(=O)OCC1CC	44.1
C=C(C)[C]1C(=O)OCC1[SiH3]	C=C(C)[C-]1C(=O)OCC1[SiH3]	45.4
C#CCC1COC(=O)[C]1NC(C)=O	C#CCC1COC(=O)[C-]1NC(C)=O	45.6
C#CC[C]1C(=O)OCC1P(C)C	C#CC[C-]1C(=O)OCC1P(C)C	45.8
C#CCC1COC(=O)C1NC([CH2])=O	C#CCC1COC(=O)C1NC([CH2-])=O	47.2
C#CCC1COC(=O)[C]1OC(C)=O	C#CCC1COC(=O)[C-]1OC(C)=O	48.5
C#CC1COC(=O)[C]1CC(C)=O	C#CC1COC(=O)[C-]1CC(C)=O	51.2
C#CCC1COC(=O)[C]1c1ccccc1	C#CCC1COC(=O)[C-]1c1ccccc1	52.0
C#CC1COC(=O)C1[CH]C(C)=O	C#CC1COC(=O)C1[CH-]C(C)=O	53.8
C#CCC1COC(=O)C1OC([CH2])=O	C#CCC1COC(=O)C1OC([CH2-])=O	54.4
C#CC1COC(=O)C1CC([CH2])=O	C#CC1COC(=O)C1CC([CH2-])=O	54.7
C#CC1COC(=O)C1S([CH2])(=O)=O	C#CC1COC(=O)C1S([CH2-])(=O)=O	65.1
C#CCC1COC(=O)[C]1c1ccc(C#N)cc1	C#CCC1COC(=O)[C-]1c1ccc(C#N)cc1	66.4
C#CCC1COC(=O)C1[N]C(C)=O	C#CCC1COC(=O)C1[N-]C(C)=O	76.2
C#CC1COC(=O)[C]1S(C)(=O)=O	C#CC1COC(=O)[C-]1S(C)(=O)=O	77.0
[C]#CCC1C(=O)OCC1P(C)C	[C-]#CCC1C(=O)OCC1P(C)C	78.7
[C]#CCC1COC(=O)C1OC(C)=O	[C-]#CCC1COC(=O)C1OC(C)=O	80.6
[C]#CCC1COC(=O)C1c1ccccc1	[C-]#CCC1COC(=O)C1c1ccccc1	81.5
[C]#CCC1COC(=O)C1CCl	[C-]#CCC1COC(=O)C1CCl	82.6
[C]#CC1COC(=O)C1CC(C)=O	[C-]#CC1COC(=O)C1CC(C)=O	83.6
[C]#CCC1COC(=O)C1NC(C)=O	[C-]#CCC1COC(=O)C1NC(C)=O	84.6
[C]#CCC1COC(=O)C1c1ccc(C#N)cc1	[C-]#CCC1COC(=O)C1c1ccc(C#N)cc1	87.7
[C]#CC1COC(=O)C1S(C)(=O)=O	[C-]#CC1COC(=O)C1S(C)(=O)=O	88.1